# Conformers (calculated, isolated molecules, atoms numbered as in the SMILES, hydrogens last, ±0.4 kJ/mol)

## C#C[C@@H]1C[C@]2(C#N)NC[C@@H](NCC(F)(F)F)[C@H]2[C@H]1C=O

| conformer | shape | ΔE (kJ/mol) |
| --- | --- | --- |
| 1 | C9-C10-N11-C12 -93°; C10-N11-C12-C13 68°; N11-C12-C13-F14 -66°; C17-C18-C19-O20 111° | 0.00 |
| 2 | C9-C10-N11-C12 -74°; C10-N11-C12-C13 -93°; N11-C12-C13-F14 178°; C17-C18-C19-O20 110° | 1.79 |
| 3 | C9-C10-N11-C12 -72°; C10-N11-C12-C13 -170°; N11-C12-C13-F14 63°; C17-C18-C19-O20 110° | 3.97 |
| 4 | C9-C10-N11-C12 -138°; C10-N11-C12-C13 77°; N11-C12-C13-F14 57°; C17-C18-C19-O20 -106° | 10.09 |
| 5 | C9-C10-N11-C12 -109°; C10-N11-C12-C13 71°; N11-C12-C13-F14 178°; C17-C18-C19-O20 -111° | 10.92 |

## C#C[C@@H]1C[C@@]2(Cl)C[C@@H](OC(F)(F)F)C[C@H]2[C@H](C)N1

| conformer | shape | ΔE (kJ/mol) |
| --- | --- | --- |
| 1 | C7-C8-O9-C10 -152°; C8-O9-C10-F11 -56°; C2 on C3 equatorial; Cl6 on C5 equatorial; C7 on C5 axial; C14 on C15 equatorial; C17 on C16 equatorial | 0.00 |
| 2 | C7-C8-O9-C10 -85°; C8-O9-C10-F11 58°; C2 on C3 equatorial; Cl6 on C5 equatorial; C7 on C5 axial; C14 on C15 equatorial; C17 on C16 equatorial | 0.19 |
| 3 | C7-C8-O9-C10 37°; C8-O9-C10-F11 168°; C2 on C3 equatorial; Cl6 on C5 equatorial; C7 on C5 axial; C14 on C15 equatorial; C17 on C16 equatorial | 13.74 |
| 4 | C7-C8-O9-C10 85°; C8-O9-C10-F11 -162°; C2 on C3 equatorial; Cl6 on C5 equatorial; C7 on C5 axial; C14 on C15 equatorial; C17 on C16 equatorial | 16.41 |
| 5 | C7-C8-O9-C10 -92°; C8-O9-C10-F11 -64° | 21.08 |

## C#C[C@@H]1C[C@@]2(Cl)C[C@H](OC(F)(F)F)C[C@H]2[C@H](C)N1

| conformer | shape | ΔE (kJ/mol) |
| --- | --- | --- |
| 1 | C7-C8-O9-C10 91°; C8-O9-C10-F11 -176°; C2 on C3 equatorial; Cl6 on C5 equatorial; C7 on C5 axial; C14 on C15 equatorial; C17 on C16 equatorial | 0.00 |
| 2 | C7-C8-O9-C10 155°; C8-O9-C10-F11 177°; C2 on C3 equatorial; Cl6 on C5 equatorial; C7 on C5 axial; C14 on C15 equatorial; C17 on C16 equatorial | 0.85 |
| 3 | C7-C8-O9-C10 93°; C8-O9-C10-F11 -175°; C2 on C3 equatorial; Cl6 on C5 equatorial; C7 on C5 axial; C14 on C15 equatorial; C17 on C16 equatorial | 3.81 |
| 4 | C7-C8-O9-C10 -57°; C8-O9-C10-F11 -57°; C2 on C3 equatorial; Cl6 on C5 equatorial; C7 on C5 axial; C14 on C15 equatorial; C17 on C16 equatorial | 21.95 |

## C#C[C@@H]1C[C@]2(Cl)C[C@@H](OC(F)(F)F)C[C@@H]2[C@@H](C)N1

| conformer | shape | ΔE (kJ/mol) |
| --- | --- | --- |
| 1 | C7-C8-O9-C10 -152°; C8-O9-C10-F11 64°; C2 on C3 equatorial; Cl6 on C5 axial; C7 on C5 equatorial; C14 on C15 axial; C17 on C16 axial | 0.00 |
| 2 | C7-C8-O9-C10 -97°; C8-O9-C10-F11 175° | 2.03 |
| 3 | C7-C8-O9-C10 -95°; C8-O9-C10-F11 55° | 2.56 |
| 4 | C7-C8-O9-C10 -149°; C8-O9-C10-F11 -57° | 2.66 |